**Computed electron affinities of radicals (isolated molecules, 298.15 K, from a machine-learned potential, ±0.02 eV)**

| radical | anion | electron affinity (eV) |
| --- | --- | --- |
| O=C(O)[CH]NCC1CC1 | O=C(O)[CH-]NCC1CC1 | 1.149 |
| CSC[N]C(=O)C(N)C(C)(C)C | CSC[N-]C(=O)C(N)C(C)(C)C | 3.272 |
| CSCNC(=O)[C](N)C(C)(C)C | CSCNC(=O)[C-](N)C(C)(C)C | 1.204 |
| O=C(O)[N]O | O=C(O)[N-]O | 2.389 |
| CC(C)[C]1CCOC1=O | CC(C)[C-]1CCOC1=O | 1.618 |
| C=CC[CH]C(=O)C(O)c1ccc(C)cc1 | C=CC[CH-]C(=O)C(O)c1ccc(C)cc1 | 2.346 |
| C=CCCC(=O)[C](O)c1ccc(C)cc1 | C=CCCC(=O)[C-](O)c1ccc(C)cc1 | 1.757 |
| C=CCCC(=O)C([O])c1ccc(C)cc1 | C=CCCC(=O)C([O-])c1ccc(C)cc1 | 2.685 |
| [O]B(O)C1(OC(F)(F)F)CC1 | [O-]B(O)C1(OC(F)(F)F)CC1 | 3.607 |
| [C]#Cc1cccc(C(=O)CC(F)(F)F)c1 | [C-]#Cc1cccc(C(=O)CC(F)(F)F)c1 | 3.656 |
| C#Cc1cccc(C(=O)[CH]C(F)(F)F)c1 | C#Cc1cccc(C(=O)[CH-]C(F)(F)F)c1 | 3.065 |
| CSC1CCC(Cl)CC1[S] | CSC1CCC(Cl)CC1[S-] | 2.609 |
| FCNC[S] | FCNC[S-] | 2.307 |